Calculated positions (Å), a relaxed molecule. Atoms in the order of the SMILES, hydrogens last

21
C10H9FS
C 3.25 -0.05 0.53
C 2.31 0.73 1.07
C 1.10 0.22 1.80
C -0.17 0.87 1.29
S -0.71 2.23 2.01
C -0.85 0.25 0.13
C -0.20 -0.71 -0.65
C -0.83 -1.28 -1.75
C -2.12 -0.88 -2.05
F -2.74 -1.43 -3.10
C -2.80 0.06 -1.30
C -2.15 0.63 -0.21
H 3.18 -1.13 0.57
H 4.11 0.38 0.04
H 2.41 1.81 1.02
H 1.05 -0.87 1.71
H 1.19 0.47 2.85
H 0.81 -1.00 -0.43
H -0.34 -2.01 -2.37
H -3.81 0.34 -1.56
H -2.66 1.37 0.39

Bonds of each atom but hydrogen, with their lengths:
C1: C2 1.34, H13 1.08, H14 1.08
C2: C1 1.34, C3 1.50, H15 1.09
C3: C2 1.50, C4 1.52, H16 1.09, H17 1.08
C4: C3 1.52, S5 1.63, C6 1.48
S5: C4 1.63
C6: C4 1.48, C7 1.40, C12 1.40
C7: C6 1.40, C8 1.39, H18 1.07
C8: C7 1.39, C9 1.38, H19 1.08
C9: C8 1.38, F10 1.34, C11 1.38
F10: C9 1.34
C11: C9 1.38, C12 1.39, H20 1.08
C12: C6 1.40, C11 1.39, H21 1.08

Double bonds: C1=C2, C4=S5
Aromatic bonds: C6:C7, C6:C12, C7:C8, C8:C9, C9:C11, C11:C12

SMILES: C=CCC(=S)c1ccc(F)cc1